**Isomers (calculated, isolated molecules, 298.15 K, ±0.3 kcal/mol)**

**C14H16N2O2S**

isomer	relative enthalpy (kcal/mol)
O=C(N/C=C/[C@@H]1CSC[C@H]1/C=N\O)c1ccccc1	0.0
O=C(N/C=C/[C@@H]1CSC[C@H]1/C=N/O)c1ccccc1	0.3
O=C(N/C=C/[C@@H]1CSC[C@@H]1/C=N\O)c1ccccc1	0.6
O=C(N/C=C/[C@@H]1CSC[C@@H]1/C=N/O)c1ccccc1	1.4

**C15H18N2O3S2**

isomer	relative enthalpy (kcal/mol)
CO[C@@]1(Nc2cccs2)CSC[C@@H](NC(=O)c2ccco2)C1	0.0
CO[C@@]1(Nc2cccs2)CSC[C@H](NC(=O)c2ccco2)C1	1.6